Reaction enthalpies from bond strengths, computed (isolated molecules, 298.15 K, bond dissociation enthalpies in kcal/mol, ±0.6 kcal/mol)

NCc1cccc2cc(O)[nH]c12 + S -> NCc1cccc2cc(S)[nH]c12 + O: ΔH -5.3 kcal/mol
  broken: C-O in NCc1cccc2cc(O)[nH]c12 116.8, S-H in S 90.9
  formed: C-S in NCc1cccc2cc(S)[nH]c12 94.4, O-H in O 118.6